Electron affinities of radicals (calculated, isolated molecules, 298.15 K, ±0.03 eV)

{"radical": "[NH]c1ccc(C(O)COC(F)(F)F)cc1", "anion": "[NH-]c1ccc(C(O)COC(F)(F)F)cc1", "electron_affinity_ev": 2.074}
{"radical": "Nc1ccc(C([O])COC(F)(F)F)cc1", "anion": "Nc1ccc(C([O-])COC(F)(F)F)cc1", "electron_affinity_ev": 2.706}